Proton affinities (computed, gas phase, 298.15 K, from a machine-learned potential, ±0.4 kcal/mol):

**CC(=O)OC(C)CBr**

| ion formed | atom | proton affinity (kcal/mol) |
| --- | --- | --- |
| CC(=[OH+])OC(C)CBr | O | 199.2 |
| CC(=O)[OH+]C(C)CBr | O | 183.9 |

**NCC=CO**

| ion formed | atom | proton affinity (kcal/mol) |
| --- | --- | --- |
| [NH3+]CC=CO | N | 221.0 |

**NCC1CC1N**

| ion formed | atom | proton affinity (kcal/mol) |
| --- | --- | --- |
| NC1CC1C[NH3+] | N | 231.6 |
| NCC1CC1[NH3+] | N | 231.1 |

**COCN(C)C=COC(F)(F)F**

| ion formed | atom | proton affinity (kcal/mol) |
| --- | --- | --- |
| COC[NH+](C)C=COC(F)(F)F | N | 212.4 |
| COCN(C)C=C[OH+]C(F)(F)F | O | 173.2 |